**Proton affinities of CC(=O)N=CC=CC(=O)O (computed, gas phase, 298.15 K, ±0.02 eV)**

ion formed,atom,proton affinity (eV)
CC(=O)[NH+]=CC=CC(=O)O,N,9.418
CC(=[OH+])N=CC=CC(=O)O,O,9.015